Electron affinities of radicals (calculated, isolated molecules, 298.15 K, machine-learned potential, ±0.5 kcal/mol)

| radical | anion | electron affinity (kcal/mol) |
| --- | --- | --- |
| [NH]c1ccccc1S | [NH-]c1ccccc1S | 41.0 |
| Nc1ccccc1[S] | Nc1ccccc1[S-] | 52.4 |
| [O]Cc1ccccc1F | [O-]Cc1ccccc1F | 52.0 |
| OCc1ccccc1[S] | OCc1ccccc1[S-] | 63.9 |
| [O]c1ccccc1F | [O-]c1ccccc1F | 56.2 |
| [O]c1ccccc1O | [O-]c1ccccc1O | 53.8 |
| [S]c1ccccc1Br | [S-]c1ccccc1Br | 61.0 |